**Enthalpies of homolysis, calculated (gas phase, 298.15 K, ±2 kJ/mol)**

COC(=O)CC(C)(C)N:

{"bond": "C-O", "radicals_formed": "methyl radical ([CH3]) + CC(C)(N)CC([O])=O", "enthalpy_of_homolysis_kj_per_mol": 368.4}
{"bond": "C-O", "radicals_formed": "methoxy radical (C[O]) + CC(C)(N)C[C]=O", "enthalpy_of_homolysis_kj_per_mol": 420.3}
{"bond": "C-C", "radicals_formed": "CO[C]=O + [CH2]C(C)(C)N", "enthalpy_of_homolysis_kj_per_mol": 395.6}
{"bond": "C-C", "radicals_formed": "[CH2]C(=O)OC + C[C](C)N", "enthalpy_of_homolysis_kj_per_mol": 331.7}
{"bond": "C-C", "radicals_formed": "COC(=O)C[C](C)N + methyl radical ([CH3])", "enthalpy_of_homolysis_kj_per_mol": 342.9}
{"bond": "C-N", "radicals_formed": "COC(=O)C[C](C)C + amino radical ([NH2])", "enthalpy_of_homolysis_kj_per_mol": 362.1}
{"bond": "C-H", "radicals_formed": "[CH2]OC(=O)CC(C)(C)N + hydrogen atom ([H])", "enthalpy_of_homolysis_kj_per_mol": 416.0}
{"bond": "C-H", "radicals_formed": "COC(=O)[CH]C(C)(C)N + hydrogen atom ([H])", "enthalpy_of_homolysis_kj_per_mol": 402.8}
{"bond": "C-H", "radicals_formed": "[CH2]C(C)(N)CC(=O)OC + hydrogen atom ([H])", "enthalpy_of_homolysis_kj_per_mol": 425.9}
{"bond": "N-H", "radicals_formed": "COC(=O)CC(C)(C)[NH] + hydrogen atom ([H])", "enthalpy_of_homolysis_kj_per_mol": 425.7}

N=C(O)CCl:

{"bond": "C-O", "radicals_formed": "N=[C]CCl + hydroxyl radical ([OH])", "enthalpy_of_homolysis_kj_per_mol": 459.9}
{"bond": "C-C", "radicals_formed": "N=[C]O + [CH2]Cl", "enthalpy_of_homolysis_kj_per_mol": 386.1}
{"bond": "C-Cl", "radicals_formed": "[CH2]C(=N)O + chlorine atom ([Cl])", "enthalpy_of_homolysis_kj_per_mol": 319.1}
{"bond": "N-H", "radicals_formed": "[N]=C(O)CCl + hydrogen atom ([H])", "enthalpy_of_homolysis_kj_per_mol": 429.1}
{"bond": "O-H", "radicals_formed": "N=C([O])CCl + hydrogen atom ([H])", "enthalpy_of_homolysis_kj_per_mol": 430.6}
{"bond": "C-H", "radicals_formed": "N=C(O)[CH]Cl + hydrogen atom ([H])", "enthalpy_of_homolysis_kj_per_mol": 382.6}

CS(=O)(=O)c1cc(Br)ccn1:

{"bond": "C-S", "radicals_formed": "methyl radical ([CH3]) + O=[S](=O)c1cc(Br)ccn1", "enthalpy_of_homolysis_kj_per_mol": 307.2}
{"bond": "C-S", "radicals_formed": "C[S](=O)=O + Brc1c[c]ncc1", "enthalpy_of_homolysis_kj_per_mol": 317.0}
{"bond": "C-Br", "radicals_formed": "CS(=O)(=O)c1c[c]ccn1 + bromine atom ([Br])", "enthalpy_of_homolysis_kj_per_mol": 337.7}
{"bond": "C-H", "radicals_formed": "[CH2]S(=O)(=O)c1cc(Br)ccn1 + hydrogen atom ([H])", "enthalpy_of_homolysis_kj_per_mol": 438.6}
{"bond": "C-H", "radicals_formed": "CS(=O)(=O)c1[c]c(Br)ccn1 + hydrogen atom ([H])", "enthalpy_of_homolysis_kj_per_mol": 490.3}
{"bond": "C-H", "radicals_formed": "CS(=O)(=O)c1cc(Br)[c]cn1 + hydrogen atom ([H])", "enthalpy_of_homolysis_kj_per_mol": 482.2}
{"bond": "C-H", "radicals_formed": "CS(=O)(=O)c1cc(Br)c[c]n1 + hydrogen atom ([H])", "enthalpy_of_homolysis_kj_per_mol": 455.5}

C#CC1CC(=O)N(C=C)C1:

{"bond": "C-C", "radicals_formed": "[C]#C + C=CN1C[CH]CC1=O", "enthalpy_of_homolysis_kj_per_mol": 509.8}
{"bond": "C-N", "radicals_formed": "C#CC1C[N]C(=O)C1 + vinyl radical ([CH]=C)", "enthalpy_of_homolysis_kj_per_mol": 461.8}
{"bond": "C-H", "radicals_formed": "[C]#CC1CC(=O)N(C=C)C1 + hydrogen atom ([H])", "enthalpy_of_homolysis_kj_per_mol": 559.2}
{"bond": "C-H", "radicals_formed": "C#C[C]1CC(=O)N(C=C)C1 + hydrogen atom ([H])", "enthalpy_of_homolysis_kj_per_mol": 360.3}
{"bond": "C-H", "radicals_formed": "C#CC1[CH]C(=O)N(C=C)C1 + hydrogen atom ([H])", "enthalpy_of_homolysis_kj_per_mol": 402.1}
{"bond": "C-H", "radicals_formed": "C#CC1CC(=O)N([C]=C)C1 + hydrogen atom ([H])", "enthalpy_of_homolysis_kj_per_mol": 468.5}
{"bond": "C-H", "radicals_formed": "[CH]=CN1CC(C#C)CC1=O + hydrogen atom ([H])", "enthalpy_of_homolysis_kj_per_mol": 472.1}
{"bond": "C-H", "radicals_formed": "C#CC1[CH]N(C=C)C(=O)C1 + hydrogen atom ([H])", "enthalpy_of_homolysis_kj_per_mol": 397.3}

O=C(CC1CC1)c1cccc(O)c1:

{"bond": "C-C", "radicals_formed": "O=[C]c1cccc(O)c1 + [CH2]C1CC1", "enthalpy_of_homolysis_kj_per_mol": 340.6}
{"bond": "C-C", "radicals_formed": "[CH2]C(=O)c1cccc(O)c1 + [CH]1CC1", "enthalpy_of_homolysis_kj_per_mol": 387.9}
{"bond": "C-C", "radicals_formed": "O=[C]CC1CC1 + Oc1c[c]ccc1", "enthalpy_of_homolysis_kj_per_mol": 410.8}
{"bond": "C-O", "radicals_formed": "O=C(CC1CC1)c1c[c]ccc1 + hydroxyl radical ([OH])", "enthalpy_of_homolysis_kj_per_mol": 468.4}
{"bond": "C-H", "radicals_formed": "O=C([CH]C1CC1)c1cccc(O)c1 + hydrogen atom ([H])", "enthalpy_of_homolysis_kj_per_mol": 367.3}
{"bond": "C-H", "radicals_formed": "O=C(C[C]1CC1)c1cccc(O)c1 + hydrogen atom ([H])", "enthalpy_of_homolysis_kj_per_mol": 444.8}
{"bond": "C-H", "radicals_formed": "O=C(CC1[CH]C1)c1cccc(O)c1 + hydrogen atom ([H])", "enthalpy_of_homolysis_kj_per_mol": 455.0}
{"bond": "C-H", "radicals_formed": "O=C(CC1CC1)c1[c]ccc(O)c1 + hydrogen atom ([H])", "enthalpy_of_homolysis_kj_per_mol": 471.7}
{"bond": "C-H", "radicals_formed": "O=C(CC1CC1)c1c[c]cc(O)c1 + hydrogen atom ([H])", "enthalpy_of_homolysis_kj_per_mol": 472.2}
{"bond": "C-H", "radicals_formed": "O=C(CC1CC1)c1cc[c]c(O)c1 + hydrogen atom ([H])", "enthalpy_of_homolysis_kj_per_mol": 477.3}
{"bond": "O-H", "radicals_formed": "[O]c1cccc(C(=O)CC2CC2)c1 + hydrogen atom ([H])", "enthalpy_of_homolysis_kj_per_mol": 370.9}
{"bond": "C-H", "radicals_formed": "O=C(CC1CC1)c1[c]c(O)ccc1 + hydrogen atom ([H])", "enthalpy_of_homolysis_kj_per_mol": 473.5}

CN(C)c1ccc2nc(N(C)C)[nH]c2c1:

{"bond": "C-N", "radicals_formed": "methyl radical ([CH3]) + C[N]c1ccc2nc(N(C)C)[nH]c2c1", "enthalpy_of_homolysis_kj_per_mol": 275.6}
{"bond": "C-N", "radicals_formed": "C[N]C + CN(C)c1nc2cc[c]cc2[nH]1", "enthalpy_of_homolysis_kj_per_mol": 389.8}
{"bond": "C-N", "radicals_formed": "CN(C)c1ccc2n[c][nH]c2c1 + C[N]C", "enthalpy_of_homolysis_kj_per_mol": 432.1}
{"bond": "C-N", "radicals_formed": "C[N]c1nc2ccc(N(C)C)cc2[nH]1 + methyl radical ([CH3])", "enthalpy_of_homolysis_kj_per_mol": 269.9}
{"bond": "C-H", "radicals_formed": "[CH2]N(C)c1ccc2nc(N(C)C)[nH]c2c1 + hydrogen atom ([H])", "enthalpy_of_homolysis_kj_per_mol": 375.3}
{"bond": "C-H", "radicals_formed": "CN(C)c1[c]cc2nc(N(C)C)[nH]c2c1 + hydrogen atom ([H])", "enthalpy_of_homolysis_kj_per_mol": 466.7}
{"bond": "C-H", "radicals_formed": "CN(C)c1c[c]c2nc(N(C)C)[nH]c2c1 + hydrogen atom ([H])", "enthalpy_of_homolysis_kj_per_mol": 476.7}
{"bond": "C-H", "radicals_formed": "[CH2]N(C)c1nc2ccc(N(C)C)cc2[nH]1 + hydrogen atom ([H])", "enthalpy_of_homolysis_kj_per_mol": 381.5}
{"bond": "N-H", "radicals_formed": "CN(C)C1=Nc2ccc(N(C)C)cc2[N]1 + hydrogen atom ([H])", "enthalpy_of_homolysis_kj_per_mol": 327.8}
{"bond": "C-H", "radicals_formed": "CN(C)c1[c]c2[nH]c(N(C)C)nc2cc1 + hydrogen atom ([H])", "enthalpy_of_homolysis_kj_per_mol": 470.4}

NC(=O)C1CC(C2CC2)C(=O)O1:

{"bond": "C-N", "radicals_formed": "amino radical ([NH2]) + O=[C]C1CC(C2CC2)C(=O)O1", "enthalpy_of_homolysis_kj_per_mol": 431.8}
{"bond": "C-C", "radicals_formed": "N[C]=O + O=C1O[CH]CC1C1CC1", "enthalpy_of_homolysis_kj_per_mol": 363.1}
{"bond": "C-C", "radicals_formed": "NC(=O)C1C[CH]C(=O)O1 + [CH]1CC1", "enthalpy_of_homolysis_kj_per_mol": 390.1}
{"bond": "N-H", "radicals_formed": "[NH]C(=O)C1CC(C2CC2)C(=O)O1 + hydrogen atom ([H])", "enthalpy_of_homolysis_kj_per_mol": 483.2}
{"bond": "C-H", "radicals_formed": "NC(=O)[C]1CC(C2CC2)C(=O)O1 + hydrogen atom ([H])", "enthalpy_of_homolysis_kj_per_mol": 378.4}
{"bond": "C-H", "radicals_formed": "NC(=O)C1[CH]C(C2CC2)C(=O)O1 + hydrogen atom ([H])", "enthalpy_of_homolysis_kj_per_mol": 417.7}
{"bond": "C-H", "radicals_formed": "NC(=O)C1C[C](C2CC2)C(=O)O1 + hydrogen atom ([H])", "enthalpy_of_homolysis_kj_per_mol": 364.7}
{"bond": "C-H", "radicals_formed": "NC(=O)C1CC([C]2CC2)C(=O)O1 + hydrogen atom ([H])", "enthalpy_of_homolysis_kj_per_mol": 444.8}
{"bond": "C-H", "radicals_formed": "NC(=O)C1CC(C2[CH]C2)C(=O)O1 + hydrogen atom ([H])", "enthalpy_of_homolysis_kj_per_mol": 456.5}

CC(=O)Oc1cc2cccc(F)c2[nH]1:

{"bond": "C-C", "radicals_formed": "methyl radical ([CH3]) + O=[C]Oc1cc2cccc(F)c2[nH]1", "enthalpy_of_homolysis_kj_per_mol": 400.0}
{"bond": "C-O", "radicals_formed": "acetyl radical (C[C]=O) + [O]c1cc2cccc(F)c2[nH]1", "enthalpy_of_homolysis_kj_per_mol": 248.7}
{"bond": "C-O", "radicals_formed": "CC([O])=O + Fc1cccc2c[c][nH]c12", "enthalpy_of_homolysis_kj_per_mol": 444.8}
{"bond": "C-F", "radicals_formed": "CC(=O)Oc1cc2ccc[c]c2[nH]1 + fluorine atom ([F])", "enthalpy_of_homolysis_kj_per_mol": 527.2}
{"bond": "C-H", "radicals_formed": "[CH2]C(=O)Oc1cc2cccc(F)c2[nH]1 + hydrogen atom ([H])", "enthalpy_of_homolysis_kj_per_mol": 410.3}
{"bond": "C-H", "radicals_formed": "CC(=O)Oc1[c]c2cccc(F)c2[nH]1 + hydrogen atom ([H])", "enthalpy_of_homolysis_kj_per_mol": 508.4}
{"bond": "C-H", "radicals_formed": "CC(=O)Oc1cc2[c]ccc(F)c2[nH]1 + hydrogen atom ([H])", "enthalpy_of_homolysis_kj_per_mol": 477.3}
{"bond": "C-H", "radicals_formed": "CC(=O)Oc1cc2c[c]cc(F)c2[nH]1 + hydrogen atom ([H])", "enthalpy_of_homolysis_kj_per_mol": 473.7}
{"bond": "C-H", "radicals_formed": "CC(=O)Oc1cc2cc[c]c(F)c2[nH]1 + hydrogen atom ([H])", "enthalpy_of_homolysis_kj_per_mol": 483.3}
{"bond": "N-H", "radicals_formed": "CC(=O)OC1=Cc2cccc(F)c2[N]1 + hydrogen atom ([H])", "enthalpy_of_homolysis_kj_per_mol": 377.9}